Relaxed molecules: calculated positions (Å); atoms in no particular order

atom x y z
C1 -1.283 1.150 0.456
H2 -0.804 1.684 2.525
C3 0.227 -0.648 -0.739
H4 1.258 0.743 -2.036
H5 -0.669 -1.273 -0.778
H6 0.511 -0.608 -2.886
N7 -0.328 -0.261 1.703
H8 -1.253 2.188 0.138
H9 2.343 -0.943 -0.405
C10 -1.260 0.862 1.967
H11 -0.490 0.710 -2.276
H12 0.437 -0.342 2.359
H13 -2.095 0.628 -0.048
H14 -2.191 0.570 2.446
C15 0.025 0.337 0.391
H16 1.560 -2.282 -1.245
H17 1.306 -2.066 0.489
C18 0.381 0.092 -2.062
C19 1.429 -1.539 -0.458
H20 0.898 1.002 0.456

Bonds of each atom but hydrogen, with their lengths:
C1: H8 1.086, C10 1.538, H13 1.089, C15 1.541
C3: H5 1.093, C15 1.513, C18 1.524, C19 1.522
N7: C10 1.483, H12 1.011, C15 1.484
C10: C1 1.538, H2 1.093, N7 1.483, H14 1.087
C15: C1 1.541, C3 1.513, N7 1.484, H20 1.099
C18: C3 1.524, H4 1.093, H6 1.089, H11 1.089
C19: C3 1.522, H9 1.092, H16 1.090, H17 1.091

SMILES: CC(C)[C@H]1CCN1

Atoms in the order of the SMILES: C19, C3, C18, C15, C1, C10, N7


atom x y z
C1 -1.425 0.217 -0.913
C2 0.171 2.007 -0.678
H3 -0.545 2.661 -0.164
H4 -0.403 1.071 1.669
H5 0.481 -1.009 2.524
C6 -0.001 0.321 0.990
C7 1.121 -1.881 0.617
H8 -2.222 0.790 -0.426
H9 1.177 2.254 -0.345
H10 1.044 -0.704 -0.855
H11 0.100 2.187 -1.749
C12 0.511 -0.818 1.461
H13 1.889 -2.440 1.138
N14 -0.100 0.599 -0.409
H15 -1.460 0.407 -1.985
Br16 -0.321 -3.322 0.459
O17 1.571 -1.497 -0.602
H18 -1.587 -0.843 -0.733

Bonds of each atom but hydrogen, with their lengths:
C1: H8 1.096, N14 1.468, H15 1.089, H18 1.087
C2: H3 1.098, H9 1.088, H11 1.088, N14 1.459
C6: H4 1.089, C12 1.335, N14 1.430
C7: C12 1.488, H13 1.083, Br16 2.045, O17 1.355
C12: H5 1.080, C6 1.335, C7 1.488
N14: C1 1.468, C2 1.459, C6 1.430
Br16: C7 2.045
O17: C7 1.355, H10 0.985

Double bond: C6=C12

SMILES: CN(C)/C=C\[C@H](O)Br

Atoms in the order of the SMILES: C1, N14, C2, C6, C12, C7, O17, Br16


atom x y z
C1 -0.331 -0.334 0.256
H2 -0.959 -1.231 0.268
H3 -2.339 1.944 -0.883
O4 1.037 -2.848 0.471
O5 -0.825 0.636 -0.624
C6 -2.028 1.208 -0.148
H7 -2.807 0.449 -0.041
H8 -0.238 0.055 1.274
O9 2.008 1.042 0.861
N10 1.616 -1.806 0.623
N11 1.987 0.407 -0.179
C12 1.031 -0.734 -0.256
O13 2.705 0.588 -1.149
H14 1.012 -1.073 -1.288
H15 -1.869 1.699 0.815

Bonds of each atom but hydrogen, with their lengths:
C1: H2 1.095, O5 1.400, H8 1.094, C12 1.509
O4: N10 1.202
O5: C1 1.400, C6 1.415
C6: H3 1.086, O5 1.415, H7 1.093, H15 1.093
O9: N11 1.219
N10: O4 1.202, C12 1.505
N11: O9 1.219, C12 1.491, O13 1.220
C12: C1 1.509, N10 1.505, N11 1.491, H14 1.086
O13: N11 1.220

Double bonds: O4=N10, N11=O13

SMILES: COC[C@H](N=O)[N+](=O)[O-]

Atoms in the order of the SMILES: C6, O5, C1, C12, N10, O4, N11, O13, O9


atom x y z
S1 -0.021 1.848 -0.387
H2 0.463 2.467 1.891
H3 -1.447 -3.854 -1.255
H4 -0.959 -2.007 0.501
S5 -2.072 -2.704 -1.534
H6 1.939 1.147 -1.481
C7 -1.013 -1.656 -0.526
H8 -1.268 2.246 1.576
C9 -0.276 1.842 1.393
H10 -1.434 -0.655 -0.562
S11 1.739 -0.620 0.129
H12 -0.224 0.826 1.780
S13 0.654 -1.639 -1.253
C14 1.610 1.099 -0.446
H15 2.308 1.662 0.176

Bonds of each atom but hydrogen, with their lengths:
S1: C9 1.798, C14 1.796
S5: H3 1.338, C7 1.799
C7: H4 1.087, S5 1.799, H10 1.087, S13 1.819
C9: S1 1.798, H2 1.088, H8 1.087, H12 1.088
S11: S13 2.031, C14 1.817
S13: C7 1.819, S11 2.031
C14: S1 1.796, H6 1.087, S11 1.817, H15 1.091

SMILES: CSCSSCS

Atoms in the order of the SMILES: C9, S1, C14, S11, S13, C7, S5


atom x y z
N1 -2.343 -2.083 3.185
C2 0.899 0.491 -1.352
C3 1.369 1.807 -0.912
H4 0.915 0.251 -2.406
C5 -0.152 -0.388 0.859
H6 0.520 0.001 1.601
O7 -1.818 -1.475 -0.141
H8 1.729 2.506 -1.653
N9 -1.065 -0.895 -1.148
C10 -0.091 -0.252 -0.554
H11 0.968 2.230 0.000
C12 -1.861 -1.676 2.214
C13 -1.250 -1.161 1.039
O14 2.176 0.643 -0.733

Bonds of each atom but hydrogen, with their lengths:
N1: C12 1.158
C2: C3 1.465, H4 1.081, C10 1.473, O14 1.427
C3: C2 1.465, H8 1.080, H11 1.082, O14 1.428
C5: H6 1.074, C10 1.421, C13 1.355
O7: N9 1.385, C13 1.347
N9: O7 1.385, C10 1.310
C10: C2 1.473, C5 1.421, N9 1.310
C12: N1 1.158, C13 1.421
C13: C5 1.355, O7 1.347, C12 1.421
O14: C2 1.427, C3 1.428

Triple bond: N1#C12
Aromatic bonds: C5:C10, C5:C13, O7:N9, O7:C13, N9:C10

SMILES: N#Cc1cc([C@H]2CO2)no1

Atoms in the order of the SMILES: N1, C12, C13, C5, C10, C2, C3, O14, N9, O7


atom x y z
H1 -0.263 2.918 -0.973
C2 2.270 0.739 -0.392
H3 -0.569 -2.332 1.755
H4 -2.152 -2.853 1.112
H5 -0.693 -2.898 0.082
C6 0.077 1.939 -0.662
H7 2.092 2.635 -1.028
C8 -0.514 -0.275 0.126
C9 1.497 1.792 -0.703
O10 0.641 -0.676 0.185
C11 -1.210 -2.370 0.879
H12 -1.922 1.321 -0.323
C13 -0.879 1.053 -0.299
O14 3.182 0.054 -0.213
O15 -1.555 -1.047 0.456

Bonds of each atom but hydrogen, with their lengths:
C2: C9 1.343, O14 1.155
C6: H1 1.082, C9 1.428, C13 1.353
C8: O10 1.224, C13 1.441, O15 1.337
C9: C2 1.343, C6 1.428, H7 1.082
O10: C8 1.224
C11: H3 1.086, H4 1.084, H5 1.087, O15 1.431
C13: C6 1.353, C8 1.441, H12 1.077
O14: C2 1.155
O15: C8 1.337, C11 1.431

Double bonds: C2=C9, C2=O14, C6=C13, C8=O10

SMILES: COC(=O)/C=C\C=C=O

Atoms in the order of the SMILES: C11, O15, C8, O10, C13, C6, C9, C2, O14